## Bond lengths and angles (calculated, gas phase, atoms numbered as in the SMILES, hydrogens last)

### O[C@@H]1C[C@H](S)CO1

| bond | length (Å) |
| --- | --- |
| O1-C2 | 1.411 |
| C2-C3 | 1.514 |
| C3-C4 | 1.538 |
| C4-S5 | 1.813 |
| C4-C6 | 1.544 |
| C6-O7 | 1.430 |
| O7-C2 | 1.402 |
| O1-H8 | 0.960 |
| C2-H9 | 1.089 |
| C3-H10 | 1.086 |
| C3-H11 | 1.089 |
| C4-H12 | 1.087 |
| S5-H13 | 1.339 |
| C6-H14 | 1.087 |
| C6-H15 | 1.089 |

| angle | value (degrees) |
| --- | --- |
| O1-C2-C3 | 107.6 |
| O1-C2-O7 | 111.7 |
| C3-C2-O7 | 104.8 |
| C2-C3-C4 | 102.5 |
| C3-C4-S5 | 114.6 |
| C3-C4-C6 | 103.5 |
| S5-C4-C6 | 113.3 |
| C4-C6-O7 | 106.4 |
| C6-O7-C2 | 107.1 |

### O[C@@H]1C[C@@H](c2ccccc2)CO1

| bond | length (Å) |
| --- | --- |
| O1-C2 | 1.410 |
| C2-C3 | 1.511 |
| C3-C4 | 1.534 |
| C4-C5 | 1.504 |
| C5:C6 | 1.397 |
| C6:C7 | 1.389 |
| C7:C8 | 1.392 |
| C8:C9 | 1.389 |
| C9:C10 | 1.392 |
| C4-C11 | 1.538 |
| C11-O12 | 1.435 |
| O12-C2 | 1.404 |
| C10:C5 | 1.393 |
| O1-H13 | 0.960 |
| C2-H14 | 1.090 |
| C3-H15 | 1.086 |
| C3-H16 | 1.090 |
| C4-H17 | 1.089 |
| C6-H18 | 1.083 |
| C7-H19 | 1.081 |
| C8-H20 | 1.081 |
| C9-H21 | 1.081 |
| C10-H22 | 1.082 |
| C11-H23 | 1.090 |
| C11-H24 | 1.089 |

| angle | value (degrees) |
| --- | --- |
| O1-C2-C3 | 107.7 |
| O1-C2-O12 | 111.6 |
| C3-C2-O12 | 105.4 |
| C2-C3-C4 | 101.5 |
| C3-C4-C5 | 115.1 |
| C3-C4-C11 | 101.8 |
| C5-C4-C11 | 114.1 |
| C4-C5-C6 | 121.1 |
| C4-C5-C10 | 120.5 |
| C6-C5-C10 | 118.4 |
| C5-C6-C7 | 120.8 |
| C6-C7-C8 | 120.2 |
| C7-C8-C9 | 119.5 |
| C8-C9-C10 | 120.1 |

### O[C@@H]1C[C@H](c2ccccc2)CO1

| bond | length (Å) |
| --- | --- |
| O1-C2 | 1.412 |
| C2-C3 | 1.521 |
| C3-C4 | 1.548 |
| C4-C5 | 1.506 |
| C5:C6 | 1.393 |
| C6:C7 | 1.393 |
| C7:C8 | 1.389 |
| C8:C9 | 1.392 |
| C9:C10 | 1.389 |
| C4-C11 | 1.542 |
| C11-O12 | 1.427 |
| O12-C2 | 1.403 |
| C10:C5 | 1.398 |
| O1-H13 | 0.961 |
| C2-H14 | 1.089 |
| C3-H15 | 1.087 |
| C3-H16 | 1.088 |
| C4-H17 | 1.089 |
| C6-H18 | 1.083 |
| C7-H19 | 1.081 |
| C8-H20 | 1.081 |
| C9-H21 | 1.081 |
| C10-H22 | 1.083 |
| C11-H23 | 1.086 |
| C11-H24 | 1.091 |

| angle | value (degrees) |
| --- | --- |
| O1-C2-C3 | 107.7 |
| O1-C2-O12 | 111.5 |
| C3-C2-O12 | 105.7 |
| C2-C3-C4 | 104.2 |
| C3-C4-C5 | 114.9 |
| C3-C4-C11 | 102.7 |
| C5-C4-C11 | 112.7 |
| C4-C5-C6 | 120.8 |
| C4-C5-C10 | 120.5 |
| C6-C5-C10 | 118.7 |
| C5-C6-C7 | 120.8 |
| C6-C7-C8 | 120.0 |
| C7-C8-C9 | 119.6 |
| C8-C9-C10 | 120.3 |

### O[C@@H]1CO[C@H](O)C1

| bond | length (Å) |
| --- | --- |
| O1-C2 | 1.414 |
| C2-C3 | 1.529 |
| C3-O4 | 1.441 |
| O4-C5 | 1.401 |
| C5-O6 | 1.420 |
| C5-C7 | 1.514 |
| C7-C2 | 1.528 |
| O1-H8 | 0.964 |
| C2-H9 | 1.087 |
| C3-H10 | 1.090 |
| C3-H11 | 1.088 |
| C5-H12 | 1.089 |
| O6-H13 | 0.961 |
| C7-H14 | 1.089 |
| C7-H15 | 1.086 |

| angle | value (degrees) |
| --- | --- |
| O1-C2-C3 | 112.9 |
| O1-C2-C7 | 112.3 |
| C3-C2-C7 | 101.6 |
| C2-C3-O4 | 106.8 |
| C3-O4-C5 | 109.2 |
| O4-C5-O6 | 111.2 |
| O4-C5-C7 | 105.6 |
| O6-C5-C7 | 107.3 |
| C5-C7-C2 | 101.1 |

### O[C@@H]1CO[C@@H](c2ccccc2)C1

| bond | length (Å) |
| --- | --- |
| O1-C2 | 1.424 |
| C2-C3 | 1.533 |
| C3-O4 | 1.425 |
| O4-C5 | 1.421 |
| C5-C6 | 1.500 |
| C6:C7 | 1.393 |
| C7:C8 | 1.391 |
| C8:C9 | 1.390 |
| C9:C10 | 1.391 |
| C10:C11 | 1.390 |
| C5-C12 | 1.527 |
| C12-C2 | 1.524 |
| C11:C6 | 1.394 |
| O1-H13 | 0.959 |
| C2-H14 | 1.091 |
| C3-H15 | 1.091 |
| C3-H16 | 1.088 |
| C5-H17 | 1.097 |
| C7-H18 | 1.080 |
| C8-H19 | 1.081 |
| C9-H20 | 1.081 |
| C10-H21 | 1.081 |
| C11-H22 | 1.083 |
| C12-H23 | 1.089 |
| C12-H24 | 1.091 |

| angle | value (degrees) |
| --- | --- |
| O1-C2-C3 | 107.0 |
| O1-C2-C12 | 112.1 |
| C3-C2-C12 | 102.7 |
| C2-C3-O4 | 107.4 |
| C3-O4-C5 | 107.9 |
| O4-C5-C6 | 110.5 |
| O4-C5-C12 | 102.9 |
| C6-C5-C12 | 114.5 |
| C5-C6-C7 | 121.3 |
| C5-C6-C11 | 119.4 |
| C7-C6-C11 | 119.3 |
| C6-C7-C8 | 120.2 |
| C7-C8-C9 | 120.4 |
| C8-C9-C10 | 119.6 |

### OC[C@@H]1C[C@@H](C(F)(F)F)CO1

| bond | length (Å) |
| --- | --- |
| O1-C2 | 1.412 |
| C2-C3 | 1.512 |
| C3-C4 | 1.526 |
| C4-C5 | 1.538 |
| C5-C6 | 1.504 |
| C6-F7 | 1.342 |
| C6-F8 | 1.341 |
| C6-F9 | 1.338 |
| C5-C10 | 1.543 |
| C10-O11 | 1.416 |
| O11-C3 | 1.425 |
| O1-H12 | 0.961 |
| C2-H13 | 1.089 |
| C2-H14 | 1.093 |
| C3-H15 | 1.097 |
| C4-H16 | 1.088 |
| C4-H17 | 1.087 |
| C5-H18 | 1.088 |
| C10-H19 | 1.086 |
| C10-H20 | 1.093 |

| angle | value (degrees) |
| --- | --- |
| O1-C2-C3 | 111.8 |
| C2-C3-C4 | 115.3 |
| C2-C3-O11 | 107.2 |
| C4-C3-O11 | 104.2 |
| C3-C4-C5 | 103.5 |
| C4-C5-C6 | 112.6 |
| C4-C5-C10 | 103.9 |
| C6-C5-C10 | 111.5 |
| C5-C6-F7 | 112.1 |
| C5-C6-F8 | 111.4 |
| C5-C6-F9 | 111.8 |
| F7-C6-F8 | 107.0 |
| F7-C6-F9 | 107.0 |
| F8-C6-F9 | 107.2 |